## Tautomeric equilibria (computed, gas phase, 298.15 K, ±0.016 eV)

tautomer A: tautomer B, ΔH (A to B) (eV), ΔG (A to B) (eV)
C#CCC(C=O)CF: C#CCC(=CO)CF, 0.315, 0.323